Calculated conformers of O=C(Nc1nn[nH]n1)[C@@H]1CC[C@H]1Cc1cc[nH]n1 (gas phase, atoms numbered as in the SMILES, hydrogens last, ±0.004 eV):

| conformer | shape | energy above the lowest (eV) |
| --- | --- | --- |
| 1 | O1-C2-N3-C4 12°; C2-N3-C4-N5 146°; O1-C2-C9-C10 18°; C11-C12-C13-C14 179°; C12-C13-C14-C15 104°; hydrogen bond N3-H···N18 1.92 Å | 0.000 |
| 2 | O1-C2-N3-C4 -14°; C2-N3-C4-N5 -150°; O1-C2-C9-C10 -58°; C11-C12-C13-C14 177°; C12-C13-C14-C15 -157°; hydrogen bond N3-H···N18 1.79 Å | 0.057 |
| 3 | O1-C2-N3-C4 1°; C2-N3-C4-N5 178°; O1-C2-C9-C10 -9°; C11-C12-C13-C14 179°; C12-C13-C14-C15 163°; hydrogen bond N3-H···N18 1.83 Å | 0.070 |
| 4 | O1-C2-N3-C4 0°; C2-N3-C4-N5 -174°; O1-C2-C9-C10 9°; C11-C12-C13-C14 70°; C12-C13-C14-C15 -96°; hydrogen bond N3-H···N18 2.10 Å | 0.136 |